## Bond dissociation enthalpy by substituent, computed (gas phase, 298.15 K, machine-learned potential, ±0.02 eV)

| substituent | molecule | product | bond dissociation enthalpy (eV) |
| --- | --- | --- | --- |
| amino | NCNc1cccc(N)c1 | NCNc1[c]ccc(N)c1 + [H] | 4.906 |
| acetoxy | CC(=O)OCNc1cccc(N)c1 | CC(=O)OCNc1[c]ccc(N)c1 + [H] | 4.924 |
| aminomethyl | NCCNc1cccc(N)c1 | NCCNc1[c]ccc(N)c1 + [H] | 4.926 |
| ethyl | CCCNc1cccc(N)c1 | CCCNc1[c]ccc(N)c1 + [H] | 4.927 |
| formyl | Nc1cccc(NCC=O)c1 | Nc1cc[c]c(NCC=O)c1 + [H] | 4.929 |
| cyano | N#CCNc1cccc(N)c1 | N#CCNc1[c]ccc(N)c1 + [H] | 4.930 |
| methyl | CCNc1cccc(N)c1 | CCNc1[c]ccc(N)c1 + [H] | 4.931 |
| nitro | Nc1cccc(NC[N+](=O)[O-])c1 | Nc1cc[c]c(NC[N+](=O)[O-])c1 + [H] | 4.933 |
| methylthio | CSCNc1cccc(N)c1 | CSCNc1[c]ccc(N)c1 + [H] | 4.934 |
| fluoro | Nc1cccc(NCF)c1 | Nc1cc[c]c(NCF)c1 + [H] | 4.949 |
| chloro | Nc1cccc(NCCl)c1 | Nc1cc[c]c(NCCl)c1 + [H] | 4.949 |
| carbamoyl | NC(=O)CNc1cccc(N)c1 | NC(=O)CNc1[c]ccc(N)c1 + [H] | 4.953 |

| substituent | molecule | product | bond dissociation enthalpy (eV) |
| --- | --- | --- | --- |
| tert-butyl | C=Cc1nc2ccc(C(C)(C)C)cc2[nH]1 | C=Cc1nc2[c]cc(C(C)(C)C)cc2[nH]1 + [H] | 4.953 |
| ethyl | C=Cc1nc2ccc(CC)cc2[nH]1 | C=Cc1nc2[c]cc(CC)cc2[nH]1 + [H] | 4.960 |
| amino | C=Cc1nc2ccc(N)cc2[nH]1 | C=Cc1nc2[c]cc(N)cc2[nH]1 + [H] | 4.961 |
| methoxy | C=Cc1nc2ccc(OC)cc2[nH]1 | C=Cc1nc2[c]cc(OC)cc2[nH]1 + [H] | 4.966 |
| hydroxymethyl | C=Cc1nc2ccc(CO)cc2[nH]1 | C=Cc1nc2[c]cc(CO)cc2[nH]1 + [H] | 4.970 |
| hydroxy | C=Cc1nc2ccc(O)cc2[nH]1 | C=Cc1nc2[c]cc(O)cc2[nH]1 + [H] | 4.971 |
| bromo | C=Cc1nc2ccc(Br)cc2[nH]1 | C=Cc1nc2[c]cc(Br)cc2[nH]1 + [H] | 4.976 |
| acetyl | C=Cc1nc2ccc(C(C)=O)cc2[nH]1 | C=Cc1nc2[c]cc(C(C)=O)cc2[nH]1 + [H] | 4.978 |
| acetoxy | C=Cc1nc2ccc(OC(C)=O)cc2[nH]1 | C=Cc1nc2[c]cc(OC(C)=O)cc2[nH]1 + [H] | 4.981 |
| carboxy | C=Cc1nc2ccc(C(=O)O)cc2[nH]1 | C=Cc1nc2[c]cc(C(=O)O)cc2[nH]1 + [H] | 4.985 |
| methylsulfonyl | C=Cc1nc2ccc(S(C)(=O)=O)cc2[nH]1 | C=Cc1nc2[c]cc(S(C)(=O)=O)cc2[nH]1 + [H] | 4.992 |
| nitro | C=Cc1nc2ccc([N+](=O)[O-])cc2[nH]1 | C=Cc1nc2[c]cc([N+](=O)[O-])cc2[nH]1 + [H] | 5.003 |

| substituent | molecule | product | bond dissociation enthalpy (eV) |
| --- | --- | --- | --- |
| mercapto | CS(=O)(=O)COC(=O)C(N)S | CS(=O)(=O)COC(=O)[CH]S + [NH2] | 3.095 |
| methylthio | CSC(N)C(=O)OCS(C)(=O)=O | CS[CH]C(=O)OCS(C)(=O)=O + [NH2] | 3.252 |
| tert-butyl | CC(C)(C)C(N)C(=O)OCS(C)(=O)=O | CC(C)(C)[CH]C(=O)OCS(C)(=O)=O + [NH2] | 3.477 |
| ethyl | CCC(N)C(=O)OCS(C)(=O)=O | CC[CH]C(=O)OCS(C)(=O)=O + [NH2] | 3.490 |
| isopropyl | CC(C)C(N)C(=O)OCS(C)(=O)=O | CC(C)[CH]C(=O)OCS(C)(=O)=O + [NH2] | 3.495 |
| benzyl | CS(=O)(=O)COC(=O)C(N)Cc1ccccc1 | CS(=O)(=O)COC(=O)[CH]Cc1ccccc1 + [NH2] | 3.518 |
| aminomethyl | CS(=O)(=O)COC(=O)C(N)CN | CS(=O)(=O)COC(=O)[CH]CN + [NH2] | 3.535 |
| H | CS(=O)(=O)COC(=O)CN | [CH2]C(=O)OCS(C)(=O)=O + [NH2] | 3.568 |
| chloro | CS(=O)(=O)COC(=O)C(N)Cl | CS(=O)(=O)COC(=O)[CH]Cl + [NH2] | 3.638 |
| bromo | CS(=O)(=O)COC(=O)C(N)Br | CS(=O)(=O)COC(=O)[CH]Br + [NH2] | 3.709 |
| nitro | CS(=O)(=O)COC(=O)C(N)[N+](=O)[O-] | CS(=O)(=O)COC(=O)[CH][N+](=O)[O-] + [NH2] | 3.853 |
| methylsulfonyl | CS(=O)(=O)COC(=O)C(N)S(C)(=O)=O | CS(=O)(=O)[CH]C(=O)OCS(C)(=O)=O + [NH2] | 3.864 |